Bonds broken and formed (calculated, isolated molecules, 298.15 K, bond dissociation enthalpies in kcal/mol, ±0.8 kcal/mol)

CC(=O)N(C#N)c1ncc(C(C)CC(=O)OCP(C)C)[nH]1 + chloromethane (CCl) -> methane (C) + CC(=O)N(C#N)c1ncc(C(C)(Cl)CC(=O)OCP(C)C)[nH]1; broken H-C in CC(=O)N(C#N)c1ncc(C(C)CC(=O)OCP(C)C)[nH]1 86.6, C-Cl in chloromethane (CCl) 83.6; formed H-C in methane (C) 104.7, C-Cl in CC(=O)N(C#N)c1ncc(C(C)(Cl)CC(=O)OCP(C)C)[nH]1 68.3; ΔH 170.2 - 173.0 = -2.8 kcal/mol